Geometry (calculated, isolated molecules, Å, at the energy minimum)

**OC[C@@H](B(O)O)C1(CCCOB(O)[C@@H]2NCCS2)CCCCC1, C14H29B2NO5S**

Rotational constants (GHz): 0.350, 0.150, 0.127

52
OC[C@@H](B(O)O)C1(CCCOB(O)[C@@H]2NCCS2)CCCCC1 C14H29B2NO5S
O 3.185 1.987 2.028
C 2.897 1.699 0.671
C 1.697 0.763 0.460
B 2.055 -0.689 0.996
O 1.692 -1.867 0.424
O 2.828 -0.783 2.130
C 0.329 1.288 1.016
C -0.807 0.644 0.193
C -1.025 1.203 -1.208
C -2.152 0.491 -1.931
O -1.861 -0.888 -2.133
B -1.129 -1.321 -3.192
O -0.653 -0.543 -4.204
C -0.757 -2.851 -3.215
N -1.582 -3.683 -2.390
C -0.807 -4.848 -2.000
C 0.566 -4.387 -1.488
S 0.997 -2.947 -2.513
C 0.148 0.870 2.490
C -1.084 1.472 3.167
C -1.120 2.988 3.022
C -1.016 3.391 1.556
C 0.263 2.822 0.946
H 3.356 1.142 2.455
H 3.773 1.256 0.184
H 2.723 2.662 0.193
H 1.594 0.689 -0.630
H 1.302 -1.813 -0.460
H 3.024 -1.699 2.341
H -1.751 0.746 0.732
H -0.620 -0.431 0.125
H -1.291 2.261 -1.156
H -0.112 1.137 -1.807
H -2.375 0.973 -2.888
H -3.064 0.525 -1.334
H -0.831 0.395 -4.115
H -0.683 -3.266 -4.219
H -1.873 -3.160 -1.572
H -0.672 -5.478 -2.879
H -1.343 -5.421 -1.244
H 1.327 -5.154 -1.611
H 0.526 -4.088 -0.443
H 0.096 -0.222 2.554
H 1.035 1.178 3.044
H -2.000 1.049 2.745
H -1.080 1.193 4.222
H -0.275 3.421 3.565
H -2.030 3.391 3.470
H -1.898 3.034 1.015
H -1.011 4.479 1.462
H 0.385 3.162 -0.085
H 1.105 3.226 1.511

**COc1ccc(C2=C[C@@H](S(C)(=O)=O)C2)cc1, C12H14O3S**

Rotational constants (GHz): 1.707, 0.173, 0.168

30
COc1ccc(C2=C[C@@H](S(C)(=O)=O)C2)cc1 C12H14O3S
C 1.047 -1.455 -5.077
O 0.808 -0.179 -4.514
C 0.725 -0.107 -3.163
C 0.499 1.171 -2.638
C 0.393 1.351 -1.276
C 0.507 0.264 -0.396
C 0.389 0.435 1.041
C 0.195 1.478 1.876
C 0.236 0.621 3.114
S -1.238 0.574 4.105
C -2.561 0.390 2.946
O -1.380 1.862 4.722
O -1.191 -0.608 4.917
C 0.467 -0.588 2.160
C 0.735 -0.999 -0.932
C 0.846 -1.197 -2.307
H 2.002 -1.860 -4.740
H 1.072 -1.308 -6.151
H 0.246 -2.152 -4.823
H 0.410 2.001 -3.324
H 0.219 2.342 -0.880
H 0.067 2.543 1.750
H 1.025 0.817 3.842
H -3.458 0.331 3.559
H -2.436 -0.528 2.379
H -2.599 1.257 2.296
H -0.310 -1.351 2.180
H 1.436 -1.066 2.293
H 0.827 -1.849 -0.269
H 1.024 -2.190 -2.687